Computed bonds broken and formed (isolated molecules, 298.15 K, bond dissociation enthalpies in kJ/mol, ±2 kJ/mol)

COC1NC(=O)C1CC(C)=O + hydrogen bromide, Br -> COC1NC(=O)C1Br + acetone, CC(C)=O: ΔH 37.6 kJ/mol
  broken: C-C in COC1NC(=O)C1CC(C)=O 363.1, Br-H in hydrogen bromide, Br 364.7
  formed: C-Br in COC1NC(=O)C1Br 287.0, C-H in acetone, CC(C)=O 403.2